Geometry of CC(=O)C[C@@H]1C[C@H]1/C=C/B(O)O, C8H13BO3 (computed, gas phase, Å, at the energy minimum):

25
CC(=O)C[C@@H]1C[C@H]1/C=C/B(O)O
H 0.8139 -3.2633 1.7377
C -0.8044 1.9405 1.1337
H 1.0475 -1.7675 0.8084
H -0.2696 -0.6009 -4.6917
C -0.5997 -1.7215 2.1586
H -1.8392 -0.0645 2.5987
H -1.1027 -0.2570 -2.3202
H 2.4715 1.1460 -4.0778
B 0.7976 0.4363 -3.4233
O -1.5436 -2.4811 2.1584
C -0.1771 0.3057 -2.2230
H 0.9526 0.6805 1.5088
C -0.1297 0.6644 1.5138
O 1.9568 1.1384 -3.2687
H -0.1871 2.7960 0.9027
O 0.5584 -0.1237 -4.6505
C 0.0796 0.8746 -1.0352
C -0.7785 0.7888 0.1514
H -1.7513 2.1676 1.6006
H 0.9997 1.4427 -0.9201
C -0.7702 -0.2590 2.5204
H 1.5228 -1.8113 2.4995
H -0.3275 -0.0973 3.5076
H -1.7066 0.2449 0.0257
C 0.7867 -2.1794 1.7846

Rotational constants (GHz): 1.483, 0.387, 0.346